# Computed conformers (gas phase, atoms numbered as in the SMILES, hydrogens last, ±0.1 kcal/mol)

## c1cnc2[nH]nc(NCCCCc3ccc4c(c3)CCCN4)c2c1

| conformer | shape | ΔE (kcal/mol) |
| --- | --- | --- |
| 1 | N6-C7-N8-C9 13°; C7-N8-C9-C10 176°; N8-C9-C10-C11 -57°; C9-C10-C11-C12 -54°; C10-C11-C12-C13 82° | 0.00 |
| 2 | N6-C7-N8-C9 26°; C7-N8-C9-C10 99°; N8-C9-C10-C11 -58°; C9-C10-C11-C12 -67°; C10-C11-C12-C13 173° | 3.07 |
| 3 | N6-C7-N8-C9 18°; C7-N8-C9-C10 67°; N8-C9-C10-C11 58°; C9-C10-C11-C12 174°; C10-C11-C12-C13 -65° | 4.45 |
| 4 | N6-C7-N8-C9 13°; C7-N8-C9-C10 178°; N8-C9-C10-C11 57°; C9-C10-C11-C12 57°; C10-C11-C12-C13 57° | 4.47 |
| 5 | N6-C7-N8-C9 -17°; C7-N8-C9-C10 -68°; N8-C9-C10-C11 -61°; C9-C10-C11-C12 -176°; C10-C11-C12-C13 -179° | 4.48 |

## c1cnc2c(C[C@@H]3CCCNC3)ncnc2c1

| conformer | shape | ΔE (kcal/mol) |
| --- | --- | --- |
| 1 | C4-C5-C6-C7 79°; C5-C6-C7-C8 -173°; C6 on C7 equatorial | 0.00 |
| 2 | C4-C5-C6-C7 -99°; C5-C6-C7-C8 -176°; C6 on C7 axial | 0.17 |
| 3 | C4-C5-C6-C7 102°; C5-C6-C7-C8 -65°; C6 on C7 equatorial | 0.28 |
| 4 | C4-C5-C6-C7 94°; C5-C6-C7-C8 63°; C6 on C7 equatorial | 1.12 |

## c1cnc2c(CN[C@@H]3CC[C@@H]4SCCCC[C@@H]4C3)cnnc2n1

| conformer | shape | ΔE (kcal/mol) |
| --- | --- | --- |
| 1 | C4-C5-C6-N7 60°; C5-C6-N7-C8 54°; C6-N7-C8-C9 -178° | 0.00 |
| 2 | C4-C5-C6-N7 -66°; C5-C6-N7-C8 179°; C6-N7-C8-C9 -67° | 1.64 |
| 3 | C4-C5-C6-N7 -63°; C5-C6-N7-C8 -54°; C6-N7-C8-C9 -70°; N7 on C8 axial; S12 on C11 equatorial; C16 on C17 axial | 2.87 |
| 4 | C4-C5-C6-N7 -55°; C5-C6-N7-C8 -65°; C6-N7-C8-C9 -170° | 3.32 |
| 5 | C4-C5-C6-N7 -164°; C5-C6-N7-C8 78°; C6-N7-C8-C9 -172°; N7 on C8 axial; S12 on C11 equatorial; C16 on C17 axial | 4.18 |

## c1cnc2c(CN[C@@H]3CC[C@@H]4SCCCC[C@H]4C3)cnnc2n1

| conformer | shape | ΔE (kcal/mol) |
| --- | --- | --- |
| 1 | C4-C5-C6-N7 56°; C5-C6-N7-C8 76°; C6-N7-C8-C9 -68°; N7 on C8 axial; S12 on C11 equatorial; C16 on C17 equatorial | 0.00 |
| 2 | C4-C5-C6-N7 62°; C5-C6-N7-C8 54°; C6-N7-C8-C9 -176° | 0.20 |
| 3 | C4-C5-C6-N7 64°; C5-C6-N7-C8 99°; C6-N7-C8-C9 -71°; N7 on C8 axial; S12 on C11 equatorial; C16 on C17 equatorial | 1.36 |
| 4 | C4-C5-C6-N7 -68°; C5-C6-N7-C8 -178°; C6-N7-C8-C9 -67° | 1.96 |
| 5 | C4-C5-C6-N7 146°; C5-C6-N7-C8 -93°; C6-N7-C8-C9 -171° | 2.13 |